# Interaction energies, computed (isolated molecules, molecules kept rigid in the shapes that they have in contact, zero with the same shapes far apart, ±0.1 kcal/mol)

## CC#C/C=N/O and c1ccncc1, H···N

distance (Å)  interaction energy (kcal/mol)
1.40          -2.5
1.60          -8.5
1.80          -9.8
2.00          -9.2
2.20          -7.8
2.50          -5.8
2.80          -4.1
3.30          -2.3
3.80          -1.4
4.80          -0.5
5.80          -0.2
7.80          -0.1

## O=C/C=C/F and F, O···H

distance (Å)  interaction energy (kcal/mol)
1.29          -1.3
1.49          -8.7
1.69          -10.2
1.89          -9.4
2.09          -8.0
2.39          -5.8
2.69          -4.1
3.19          -2.3
3.69          -1.3
4.69          -0.5
5.69          -0.2
7.69          -0.1

## C[C@@H](N)Br and CN(C)C, H···N

distance (Å)  interaction energy (kcal/mol)
1.64          -3.2
1.84          -6.8
2.04          -7.6
2.24          -7.2
2.44          -6.3
2.74          -4.8
3.04          -3.6
3.54          -2.1
4.04          -1.3
5.04          -0.5
6.04          -0.2
8.04          -0.1

## Oc1ccccn1 and N#N, H···N

distance (Å)  interaction energy (kcal/mol)
1.88          -0.4
2.08          -1.5
2.28          -1.7
2.48          -1.6
2.68          -1.3
2.98          -1.0
3.28          -0.7
3.78          -0.4
4.28          -0.2
5.28          -0.1
6.28          0.0
8.28          0.0